Conformers, calculated (gas phase, atoms numbered as in the SMILES, hydrogens last, machine-learned potential, ±0.4 kJ/mol):

**Cc1cnnnc1/C=N\c1c(C(F)(F)F)ncc2ccccc12**

conformer,shape,energy above the lowest (kJ/mol)
1,N6-C7-C8-N9 39°; C8-N9-C10-C11 82°; C10-C11-C12-F13 49°,0.00
2,N6-C7-C8-N9 -45°; C8-N9-C10-C11 -75°; C10-C11-C12-F13 -145°,1.04
3,N6-C7-C8-N9 129°; C8-N9-C10-C11 126°; C10-C11-C12-F13 62°,2.16

**Cc1cnnnc1N[C@](C#N)(c1cnc(N)nn1)C(C)(C)C**

conformer,shape,energy above the lowest (kJ/mol)
1,N6-C7-N8-C9 -17°; C7-N8-C9-C10 69°; N8-C9-C12-C13 142°; N14-C15-N16-H29 -165°; N8-C9-C19-C20 -62°,0.00
2,N6-C7-N8-C9 -12°; C7-N8-C9-C10 -29°; N8-C9-C12-C13 155°; N14-C15-N16-H29 -167°; N8-C9-C19-C20 179°; hydrogen bond N8-H···N18 2.02 Å,4.90
3,N6-C7-N8-C9 18°; C7-N8-C9-C10 54°; N8-C9-C12-C13 -28°; N14-C15-N16-H29 165°; N8-C9-C19-C20 -176°,10.10

**Cc1cnoc1CCO**

conformer,shape,energy above the lowest (kJ/mol)
1,O5-C6-C7-C8 59°; C6-C7-C8-O9 -72°; C7-C8-O9-H18 56°,0.00
2,O5-C6-C7-C8 -55°; C6-C7-C8-O9 72°; C7-C8-O9-H18 -57°,0.02
3,O5-C6-C7-C8 -76°; C6-C7-C8-O9 -61°; C7-C8-O9-H18 67°,1.53
4,O5-C6-C7-C8 78°; C6-C7-C8-O9 178°; C7-C8-O9-H18 72°,4.78

**Cc1cnoc1OC(=O)[C@H]1CCC[C@H]2c3ccccc3C[C@H]21**

conformer,shape,energy above the lowest (kJ/mol)
1,O5-C6-O7-C8 -119°; C6-O7-C8-O9 -4°; O7-C8-C10-C11 169°; C8 on C10 equatorial; C15 on C14 equatorial; C21 on C22 axial,0.00
2,O5-C6-O7-C8 -125°; C6-O7-C8-O9 -2°; O7-C8-C10-C11 -35°; C8 on C10 equatorial; C15 on C14 equatorial; C21 on C22 axial,5.11
3,O5-C6-O7-C8 -129°; C6-O7-C8-O9 1°; O7-C8-C10-C11 -41°; C8 on C10 equatorial; C15 on C14 equatorial; C21 on C22 axial,5.13
4,O5-C6-O7-C8 120°; C6-O7-C8-O9 0°; O7-C8-C10-C11 40°; C8 on C10 equatorial; C15 on C14 equatorial; C21 on C22 axial,5.78
5,O5-C6-O7-C8 -120°; C6-O7-C8-O9 -2°; O7-C8-C10-C11 3°; C8 on C10 equatorial; C15 on C14 equatorial; C21 on C22 axial,5.79

**Cc1cnoc1OC(=O)[C@H]1CCC[C@H]2c3ccccc3C[C@@H]21**

conformer,shape,energy above the lowest (kJ/mol)
1,O5-C6-O7-C8 127°; C6-O7-C8-O9 -4°; O7-C8-C10-C11 158°; C8 on C10 equatorial; C15 on C14 equatorial; C21 on C22 equatorial,0.00
2,O5-C6-O7-C8 -94°; C6-O7-C8-O9 -7°; O7-C8-C10-C11 152°; C8 on C10 equatorial; C15 on C14 equatorial; C21 on C22 equatorial,0.27
3,O5-C6-O7-C8 -120°; C6-O7-C8-O9 -2°; O7-C8-C10-C11 -66°; C8 on C10 equatorial; C15 on C14 equatorial; C21 on C22 equatorial,1.38
4,O5-C6-O7-C8 121°; C6-O7-C8-O9 1°; O7-C8-C10-C11 -72°; C8 on C10 equatorial; C15 on C14 equatorial; C21 on C22 equatorial,1.41

**Cc1cnoc1OC(=O)[C@H]1CCC[C@@H]2c3ccccc3C[C@H]12**

conformer,shape,energy above the lowest (kJ/mol)
1,O5-C6-O7-C8 -114°; C6-O7-C8-O9 -2°; O7-C8-C10-C11 128°; C8 on C10 equatorial; C15 on C14 axial; C21 on C22 equatorial,0.00
2,O5-C6-O7-C8 -122°; C6-O7-C8-O9 1°; O7-C8-C10-C11 -58°; C8 on C10 equatorial; C15 on C14 axial; C21 on C22 equatorial,0.47
3,O5-C6-O7-C8 123°; C6-O7-C8-O9 2°; O7-C8-C10-C11 -54°; C8 on C10 equatorial; C15 on C14 axial; C21 on C22 equatorial,0.77
4,O5-C6-O7-C8 -121°; C6-O7-C8-O9 1°; O7-C8-C10-C11 69°; C8 on C10 axial; C15 on C14 equatorial; C21 on C22 axial,3.37
5,O5-C6-O7-C8 113°; C6-O7-C8-O9 3°; O7-C8-C10-C11 63°; C8 on C10 axial; C15 on C14 equatorial; C21 on C22 axial,3.83